Bonds broken and formed (computed, isolated molecules, 298.15 K, bond dissociation enthalpies in kJ/mol, ±2 kJ/mol)

CC(C)CC(F)C(F)F + C (methane) -> CC(C)CC(C)F + FCF; broken C-C in CC(C)CC(F)C(F)F 391.8, C-H in C (methane) 438.0; formed C-C in CC(C)CC(C)F 384.7, C-H in FCF 425.1; ΔH 829.8 - 809.8 = 20.0 kJ/mol